# Deprotonation enthalpies (computed, isolated molecules, 298.15 K, ±0.6 kcal/mol)

## CC(Cc1ccc(C#N)cc1)OC(=O)CS(C)=O

ion formed: atom; deprotonation enthalpy (kcal/mol)
- CC(Cc1ccc(C#N)cc1)OC(=O)[CH-]S(C)=O: C; 342.7
- [CH2-]S(=O)CC(=O)OC(C)Cc1ccc(C#N)cc1: C; 359.9

## CC(Cc1ccc(F)cc1)OC(=O)CC1CO1

- CC(Cc1ccc(F)cc1)OC(=O)[CH-]C1CO1: C; 355.2

## CC(Cc1ccc(F)cc1)OC(=O)CS

- CC(Cc1ccc(F)cc1)OC(=O)C[S-]: S; 339.2
- CC(Cc1ccc(F)cc1)OC(=O)[CH-]S: C; 354.1

## CC(Cc1ccncc1)OC(=O)CC(C)(C)C

- CC(Cc1ccncc1)OC(=O)[CH-]C(C)(C)C: C; 361.1

## CCC(=O)OC(C)C

- C[CH-]C(=O)OC(C)C: C; 373.0

## CCC(=O)OC(C)CC(C)=O

- CCC(=O)OC(C)[CH-]C(C)=O: C; 357.4
- [CH2-]C(=O)CC(C)OC(=O)CC: C; 362.1
- C[CH-]C(=O)OC(C)CC(C)=O: C; 365.1

## CCC(=O)OC(C)CCl

- C[CH-]C(=O)OC(C)CCl: C; 365.8